## Computed bonds broken and formed (gas phase, 298.15 K, bond dissociation enthalpies in kJ/mol, ±2 kJ/mol)

CN(C)CCc1cccc(CO)c1 + chloromethane, CCl -> Cc1cccc(CO)c1 + CN(C)CCCl; broken C-C in CN(C)CCc1cccc(CO)c1 428.4, C-Cl in chloromethane, CCl 349.7; formed C-C in Cc1cccc(CO)c1 431.2, C-Cl in CN(C)CCCl 351.2; ΔH 778.1 - 782.4 = -4.3 kJ/mol

COCc1ncns1 + chlorine, ClCl -> hydrogen chloride, Cl + COCc1nc(Cl)ns1; broken H-C in COCc1ncns1 474.9, Cl-Cl in chlorine, ClCl 242.0; formed H-Cl in hydrogen chloride, Cl 431.1, C-Cl in COCc1nc(Cl)ns1 401.1; ΔH 716.9 - 832.2 = -115.3 kJ/mol

FC(F)(F)CC=CCS + chlorine, ClCl -> FC(F)(F)CCl + SCC=CCl; broken C-C in FC(F)(F)CC=CCS 436.4, Cl-Cl in chlorine, ClCl 242.0; formed C-Cl in FC(F)(F)CCl 345.5, C-Cl in SCC=CCl 399.3; ΔH 678.4 - 744.8 = -66.4 kJ/mol

CS(=O)C=CC(O)CC#N + water, O -> CS(=O)C=CO + N#CCCO; broken C-C in CS(=O)C=CC(O)CC#N 416.5, O-H in water, O 496.4; formed C-O in CS(=O)C=CO 480.1, C-H in N#CCCO 403.6; ΔH 912.9 - 883.7 = 29.2 kJ/mol